# Calculated bond lengths and angles of COC(=O)[C@H]1CCC[C@@H](C(C)C)N1 (gas phase, atoms numbered as in the SMILES, hydrogens last)

| bond | length (Å) |
| --- | --- |
| C1-O2 | 1.432 |
| O2-C3 | 1.340 |
| C3=O4 | 1.205 |
| C3-C5 | 1.513 |
| C5-C6 | 1.523 |
| C6-C7 | 1.525 |
| C7-C8 | 1.526 |
| C8-C9 | 1.525 |
| C9-C10 | 1.532 |
| C10-C11 | 1.525 |
| C10-C12 | 1.524 |
| C9-N13 | 1.458 |
| N13-C5 | 1.448 |

| angle | value (degrees) |
| --- | --- |
| C1-O2-C3 | 114.3 |
| O2-C3-O4 | 123.5 |
| O2-C3-C5 | 112.0 |
| O4-C3-C5 | 124.4 |
| C3-C5-C6 | 114.5 |
| C3-C5-N13 | 108.6 |
| C6-C5-N13 | 109.4 |
| C5-C6-C7 | 109.0 |
| C6-C7-C8 | 111.3 |
| C7-C8-C9 | 110.7 |
| C8-C9-C10 | 114.6 |
| C8-C9-N13 | 107.9 |
| C10-C9-N13 | 109.5 |
| C9-C10-C11 | 113.2 |